Torsional energies of Cc1ccc([C@@H]2CCN=N2)cc1 (calculated, isolated molecules, the rest relaxed at each angle, atoms numbered as in the SMILES, hydrogens last, ±0.004 eV):

| C4-C5-C6-C7 angle (degrees) | torsional energy (eV) |
| --- | --- |
| 0 | 0.048 |
| 60 | 0.004 |
| 120 | 0.025 |
| 180 | 0.047 |
| 240 | 0.003 |
| 300 | 0.024 |